**Reaction enthalpies from bond strengths, computed (isolated molecules, 298.15 K, bond dissociation enthalpies in kcal/mol, ±0.6 kcal/mol)**

NC(=O)C1CCCCC1C(N)=O + F (hydrogen fluoride) -> NC(=O)C1CCCCC1F + NC=O (formamide)
Broken: C-C in NC(=O)C1CCCCC1C(N)=O 89.7, F-H in F (hydrogen fluoride) 136.3
Formed: C-F in NC(=O)C1CCCCC1F 116.1, C-H in NC=O (formamide) 93.8
ΔH = 226.0 - 209.9 = 16.1 kcal/mol